**Computed bonds broken and formed (gas phase, 298.15 K, bond dissociation enthalpies in kcal/mol, machine-learned potential, ±0.5 kcal/mol)**

[N-]=[N+]=CCCCO + Br (hydrogen bromide) → OCBr + CCC=[N+]=[N-]; broken C-C in [N-]=[N+]=CCCCO 87.6, Br-H in Br (hydrogen bromide) 87.2; formed C-Br in OCBr 68.7, C-H in CCC=[N+]=[N-] 101.7; ΔH 174.8 - 170.4 = 4.4 kcal/mol